Calculated tautomers (gas phase, 298.15 K, from a machine-learned potential, ±1.5 kJ/mol):

| tautomer A | tautomer B | ΔH (A to B) (kJ/mol) | ΔG (A to B) (kJ/mol) |
| --- | --- | --- | --- |
| N=C(O)c1cnc(C(=O)O)nc1 | NC(=O)c1cnc(C(=O)O)nc1 | -48 | -50 |
| CCCC(O)=NCC(F)(F)F | CCCC(=O)NCC(F)(F)F | -55 | -57 |
| CCC=C(O)NCC(F)(F)F | CCCC(=O)NCC(F)(F)F | -109 | -109 |
| NC(Cl)=C(O)NCF | NC(Cl)C(=O)NCF | -102 | -103 |
| NC(Cl)C(O)=NCF | NC(Cl)C(=O)NCF | -53 | -54 |
| N=C(Cl)C(O)NCF | NC(Cl)C(=O)NCF | -77 | -80 |
| CCOC(O)=COC | CCOC(=O)COC | -103 | -104 |